## Calculated conformers (gas phase, atoms numbered as in the SMILES, hydrogens last, machine-learned potential, ±0.4 kJ/mol)

### CS(=O)(=O)[C@@H]1C[C@@H](S)OC1=O

conformer: shape | energy above the lowest (kJ/mol)
1: C1-S2-C5-C6 177°; C6-C7-S8-H19 -168° | 0.0
2: C1-S2-C5-C6 176°; C6-C7-S8-H19 48° | 2.1
3: C1-S2-C5-C6 179°; C6-C7-S8-H19 173° | 2.4
4: C1-S2-C5-C6 179°; C6-C7-S8-H19 -59° | 10.3
5: C1-S2-C5-C6 177°; C6-C7-S8-H19 -82° | 10.9

### CS[C@@H]1C[C@@H](Br)C(=O)O1

1: C1-S2-C3-C4 -175° | 0.0
2: C1-S2-C3-C4 174° | 1.7
3: C1-S2-C3-C4 59° | 4.2
4: C1-S2-C3-C4 -76° | 14.4
5: C1-S2-C3-C4 -74° | 14.6